Acidities of Clc1ccc2cc[nH]c2c1, computed (gas phase, 298.15 K, machine-learned potential, ±2 kJ/mol)

ion formed	atom	deprotonation enthalpy (kJ/mol)
Clc1ccc2cc[n-]c2c1	N	1438.4